## Tautomeric equilibria (computed, isolated molecules, 298.15 K, ±3 kJ/mol)

| tautomer A | tautomer B | ΔH (A to B) (kJ/mol) | ΔG (A to B) (kJ/mol) |
| --- | --- | --- | --- |
| N#CCC1CCOC1=O | N#CCC1=C(O)OCC1 | 97 | 94 |
| COc1ccc2nc([N+](=O)[O-])[nH]c2c1 | COc1ccc2[nH]c([N+](=O)[O-])nc2c1 | 1 | 1 |
| CS(=O)(=O)N1CCCC1=O | CS(=O)(=O)N1CCC=C1O | 82 | 84 |
| C=CC1CC(OC(C)=O)CCC1C(=O)O | C=CC1CC(OC(C)=O)CCC1=C(O)O | 108 | 110 |
| C=CC1CC(OC(C)=O)CCC1C(=O)O | C=CC1CC(OC(=C)O)CCC1C(=O)O | 120 | 123 |
| C=CC1CC(OC(C)=O)CCC1C(=O)O | C=CC1CC(OC(=C)O)CCC1=C(O)O | 217 | 222 |